Conformers (calculated, isolated molecules, atoms numbered as in the SMILES, hydrogens last, ±0.4 kJ/mol):

C#CC/C=C\OCCc1ccccc1:

| conformer | shape | relative energy (kJ/mol) |
| --- | --- | --- |
| 1 | C2-C3-C4-C5 -129°; C4-C5-O6-C7 151°; C5-O6-C7-C8 -72°; O6-C7-C8-C9 -58°; C7-C8-C9-C10 92° | 0.0 |
| 2 | C2-C3-C4-C5 -111°; C4-C5-O6-C7 163°; C5-O6-C7-C8 -94°; O6-C7-C8-C9 64°; C7-C8-C9-C10 -92° | 4.0 |
| 3 | C2-C3-C4-C5 -131°; C4-C5-O6-C7 162°; C5-O6-C7-C8 177°; O6-C7-C8-C9 179°; C7-C8-C9-C10 -84° | 7.0 |
| 4 | C2-C3-C4-C5 -131°; C4-C5-O6-C7 178°; C5-O6-C7-C8 -178°; O6-C7-C8-C9 -179°; C7-C8-C9-C10 -91° | 7.1 |
| 5 | C2-C3-C4-C5 -124°; C4-C5-O6-C7 -160°; C5-O6-C7-C8 78°; O6-C7-C8-C9 180°; C7-C8-C9-C10 -86° | 7.7 |

C#CC/C=C/OCOc1ccccc1:

| conformer | shape | relative energy (kJ/mol) |
| --- | --- | --- |
| 1 | C2-C3-C4-C5 0°; C4-C5-O6-C7 9°; C5-O6-C7-O8 -71°; O6-C7-O8-C9 -73°; C7-O8-C9-C10 11° | 0.0 |
| 2 | C2-C3-C4-C5 1°; C4-C5-O6-C7 170°; C5-O6-C7-O8 -66°; O6-C7-O8-C9 -73°; C7-O8-C9-C10 9° | 1.7 |
| 3 | C2-C3-C4-C5 -121°; C4-C5-O6-C7 9°; C5-O6-C7-O8 -71°; O6-C7-O8-C9 -73°; C7-O8-C9-C10 -171° | 2.1 |
| 4 | C2-C3-C4-C5 121°; C4-C5-O6-C7 171°; C5-O6-C7-O8 -66°; O6-C7-O8-C9 -74°; C7-O8-C9-C10 -168° | 4.6 |
| 5 | C2-C3-C4-C5 123°; C4-C5-O6-C7 179°; C5-O6-C7-O8 -65°; O6-C7-O8-C9 -74°; C7-O8-C9-C10 13° | 4.7 |

C#CC/C=C/OCS(C)(=O)=O:

| conformer | shape | relative energy (kJ/mol) |
| --- | --- | --- |
| 1 | C2-C3-C4-C5 0°; C4-C5-O6-C7 -168°; C5-O6-C7-S8 -82°; O6-C7-S8-C9 -57° | 0.0 |
| 2 | C2-C3-C4-C5 2°; C4-C5-O6-C7 17°; C5-O6-C7-S8 -93°; O6-C7-S8-C9 -52° | 0.1 |
| 3 | C2-C3-C4-C5 122°; C4-C5-O6-C7 -174°; C5-O6-C7-S8 79°; O6-C7-S8-C9 56° | 1.5 |
| 4 | C2-C3-C4-C5 -121°; C4-C5-O6-C7 -164°; C5-O6-C7-S8 -82°; O6-C7-S8-C9 -57° | 1.5 |
| 5 | C2-C3-C4-C5 -121°; C4-C5-O6-C7 -177°; C5-O6-C7-S8 78°; O6-C7-S8-C9 54° | 1.9 |

C#CC/C=C\OCS(C)(=O)=O:

| conformer | shape | relative energy (kJ/mol) |
| --- | --- | --- |
| 1 | C2-C3-C4-C5 -90°; C4-C5-O6-C7 166°; C5-O6-C7-S8 -75°; O6-C7-S8-C9 -50° | 0.0 |
| 2 | C2-C3-C4-C5 129°; C4-C5-O6-C7 -169°; C5-O6-C7-S8 -82°; O6-C7-S8-C9 -57° | 1.9 |
| 3 | C2-C3-C4-C5 -116°; C4-C5-O6-C7 161°; C5-O6-C7-S8 177°; O6-C7-S8-C9 57° | 12.1 |

C#CC/C=C\OC[S@](C)=O:

| conformer | shape | relative energy (kJ/mol) |
| --- | --- | --- |
| 1 | C2-C3-C4-C5 99°; C4-C5-O6-C7 -166°; C5-O6-C7-S8 71°; O6-C7-S8-C9 43° | 0.0 |
| 2 | C2-C3-C4-C5 -130°; C4-C5-O6-C7 170°; C5-O6-C7-S8 79°; O6-C7-S8-C9 50° | 1.2 |
| 3 | C2-C3-C4-C5 -103°; C4-C5-O6-C7 157°; C5-O6-C7-S8 -71°; O6-C7-S8-C9 -57° | 1.3 |
| 4 | C2-C3-C4-C5 130°; C4-C5-O6-C7 -169°; C5-O6-C7-S8 -79°; O6-C7-S8-C9 -175° | 5.0 |
| 5 | C2-C3-C4-C5 -128°; C4-C5-O6-C7 180°; C5-O6-C7-S8 -76°; O6-C7-S8-C9 -173° | 5.9 |